**Molecules in contact, calculated (gas phase, best geometry found, against the relaxed molecules far apart, machine-learned potential, ±0.1 kcal/mol)**

| pair | energy gained on contact (kcal/mol) | closest contact |
| --- | --- | --- |
| CC(=O)CF with CO | 6.7 | O···H 1.94 Å |